Calculated heats of reaction (gas phase, 298.15 K, from a machine-learned potential, ±0.7 kcal/mol)

| reaction | type | heat of reaction (kcal/mol) |
| --- | --- | --- |
| CCc1ccnc(SC)n1 + nitric acid (O[N+](=O)[O-]) → CCc1nc(SC)ncc1[N+](=O)[O-] + water (O) | nitration of the aromatic ring with nitric acid | -25.6 |
| CCc1ccnc(SC)n1 + chlorine (ClCl) → CSc1nccc(C(C)Cl)n1 + hydrogen chloride (Cl) | chlorination of a saturated carbon | -29.3 |
| CCc1ccnc(SC)n1 + hydrogen peroxide (OO) → CCc1ccnc(S(C)=O)n1 + water (O) | oxidation of the sulfur atom with hydrogen peroxide | -43.7 |
| CCc1ccnc(SC)n1 + chlorine (ClCl) → CSc1nccc(CCCl)n1 + hydrogen chloride (Cl) | chlorination of a saturated carbon | -28.7 |
| CCc1ccnc(SC)n1 + nitric acid (O[N+](=O)[O-]) → CCc1cc([N+](=O)[O-])nc(SC)n1 + water (O) | nitration of the aromatic ring with nitric acid | -27.8 |
| CCc1ccnc(SC)n1 + chlorine (ClCl) → CCc1cc(Cl)nc(SC)n1 + hydrogen chloride (Cl) | chlorination of the aromatic ring | -31.2 |
| CCc1ccnc(SC)n1 + chlorine (ClCl) → CCc1nc(SC)ncc1Cl + hydrogen chloride (Cl) | chlorination of the aromatic ring | -27.7 |